## Bonds broken and formed (calculated, isolated molecules, 298.15 K, bond dissociation enthalpies in kJ/mol, machine-learned potential, ±2 kJ/mol)

C#CCOC(=O)NCN + ClCl -> C#CCOC(=O)NC(N)Cl + Cl
Broken: C-H in C#CCOC(=O)NCN 387.5, Cl-Cl in ClCl 242.0
Formed: C-Cl in C#CCOC(=O)NC(N)Cl 331.4, H-Cl in Cl 431.1
ΔH = 629.5 - 762.5 = -133.0 kJ/mol

CN=CCSC + O -> CO + CN=CCS
Broken: C-S in CN=CCSC 313.4, O-H in O 496.4
Formed: C-O in CO 384.1, S-H in CN=CCS 366.9
ΔH = 809.8 - 751.0 = 58.8 kJ/mol